A relaxed molecule: calculated positions (pm); atoms in no particular order

23
C10H11NO
C -19.3 134.7 -115.2
N 213.2 -23.6 33.1
C -197.5 119.4 -278.4
H 105.0 130.8 116.3
O -24.8 -22.6 71.6
H 202.9 5.6 -63.0
H 209.2 15.5 299.7
H -37.9 262.1 -286.0
C 130.6 -175.0 263.4
H 70.3 184.5 -81.4
C -252.2 12.9 -207.0
C 141.5 -294.9 267.0
C -74.7 28.2 -44.4
C -191.5 -32.7 -91.2
H -342.6 -35.0 -241.8
H -232.4 -115.2 -34.7
H 218.2 -124.8 35.3
C 104.8 21.7 114.1
C -81.5 179.4 -231.9
H 150.0 -400.5 271.7
H -244.8 154.8 -368.8
C 119.7 -29.4 256.9
H 33.6 3.7 314.7

SMILES: C#CC[C@@H](N)Oc1ccccc1